**Calculated deprotonation enthalpies of CS(=O)C(F)c1ccccc1 (gas phase, 298.15 K, machine-learned potential, ±0.5 kcal/mol)**

ion formed,atom,deprotonation enthalpy (kcal/mol)
CS(=O)[C-](F)c1ccccc1,C,360.8
[CH2-]S(=O)C(F)c1ccccc1,C,366.2